**Enthalpies of isomers (calculated, isolated molecules, 298.15 K, machine-learned potential, ±1.3 kJ/mol)**

C19H29N3OS

isomer	relative enthalpy (kJ/mol)
CC(C)OCc1ccnc(/C=N\[C@@H]2C[C@@H]3CCSCCC[C@@H]3N2)c1	36.7
CC(C)OCc1ccnc(/C=N/[C@@H]2C[C@H]3CCSCCC[C@@H]3N2)c1	4.1
CC(C)OCc1ccnc(/C=N/[C@@H]2C[C@@H]3CCSCCC[C@H]3N2)c1	3.7
CC(C)OCc1ccnc(/C=N/[C@@H]2C[C@@H]3CCSCCC[C@@H]3N2)c1	0.0

C14H21N3O

isomer	relative enthalpy (kJ/mol)
CN(C)[C@H]1CC[C@@H](C(=O)Nc2cccnc2)CC1	1.5
CN(C)[C@H]1CC[C@H](C(=O)Nc2cccnc2)CC1	0.0